**Torsional profiles (computed, isolated molecules, the rest relaxed at each angle, atoms numbered as in the SMILES, hydrogens last, machine-learned potential, ±0.1 kcal/mol)**

CC=C=Cc1ccncc1:

C3-C4-C5-C6 angle (degrees)  torsional energy (kcal/mol)
0                            0.0
30                           0.8
60                           3.2
90                           4.8
120                          3.2
150                          0.8
180                          0.0
210                          0.8
240                          3.2
270                          4.8
300                          3.2
330                          0.8

C[S@@](=O)CN=C=O:

S2-C4-N5-C6 angle (degrees)  torsional energy (kcal/mol)
0                            0.7
30                           0.3
60                           0.0
90                           0.1
120                          0.5
150                          0.9
180                          1.0
210                          1.0
240                          0.7
270                          0.5
300                          0.6
330                          0.8

N#Cc1ccc(CP)cc1:

C5-C6-C7-P8 angle (degrees)  torsional energy (kcal/mol)
0                            2.2
30                           2.0
60                           0.8
90                           0.0
120                          0.8
150                          2.0
180                          2.2
210                          2.0
240                          0.8
270                          0.0
300                          0.8
330                          2.0

O=C=C/C=C/c1ccc(F)cc1:

C4-C5-C6-C7 angle (degrees)  torsional energy (kcal/mol)
0                            0.0
30                           0.3
60                           2.1
90                           3.6
120                          2.1
150                          0.3
180                          0.0
210                          0.3
240                          2.1
270                          3.6
300                          2.1
330                          0.3